Geometry, calculated (isolated molecules, Å, at the energy minimum):

53
C22H29NO
C -2.93 -1.89 -0.94
C -0.08 2.75 -2.07
H 0.53 -1.02 0.29
H 2.30 0.23 -2.15
C 0.39 3.32 -0.74
H -3.14 0.09 -0.19
H -2.31 -6.09 -2.20
N -2.62 -4.15 -1.66
C 3.23 2.15 -0.57
H 0.65 1.41 -3.61
H -0.40 1.44 2.77
C -1.76 -3.46 0.52
H -0.35 3.56 -2.75
C -2.75 -0.91 -0.01
H -3.45 -1.71 -1.87
H -1.11 -6.73 -0.12
C 1.47 0.80 -1.71
H -0.68 0.73 -0.17
H 1.71 2.29 2.28
C 1.01 1.88 -2.69
H -1.29 2.13 0.66
H -1.80 -0.44 3.20
H 3.04 -0.45 -0.05
C -2.07 -1.15 1.21
H 1.69 -1.68 1.42
H 3.96 1.52 -1.09
C -1.47 -5.72 -0.24
C -2.43 -3.20 -0.70
O 0.60 -0.20 2.20
C -0.48 0.70 1.97
H 2.08 3.70 1.29
H 0.66 0.08 -1.57
H 2.91 0.52 1.41
H -0.98 2.15 -1.92
H 1.86 2.51 -2.97
H -0.76 -5.01 1.65
H 3.08 3.04 -1.17
C 1.25 -0.75 1.06
C 2.34 0.16 0.54
H -0.39 3.92 -0.29
H 3.68 2.45 0.38
H -1.07 -2.63 2.38
H -2.62 0.70 2.13
C -1.28 -4.77 0.73
C -2.15 -5.35 -1.42
C 1.31 2.97 1.53
H 0.48 3.52 1.99
H 1.23 3.99 -0.92
C 0.82 2.24 0.28
C -0.45 1.43 0.63
C 1.94 1.35 -0.35
C -1.60 -2.42 1.46
C -1.81 -0.04 2.19
SMILES: C[C@]12CCCC[C@@]1(C)C[C@@H](Cc1ccc3ncccc3c1)OCC2

25
C11H12O2
C 2.42 2.41 0.50
H -0.65 0.50 -1.06
H -3.20 -1.92 -3.43
C -2.71 -1.39 -2.62
H 1.48 2.92 3.71
C 0.63 1.47 2.40
C -1.36 -1.80 -2.20
C 1.51 2.49 2.72
H -0.17 -3.58 -0.45
C -0.57 -0.36 -0.41
H -3.34 -0.89 -1.90
H 3.12 2.76 -0.24
H 1.59 0.92 -0.81
H -0.08 1.09 3.12
C 2.41 2.97 1.77
H -0.29 -2.58 0.99
H -0.92 -2.64 -2.73
C -0.76 -2.81 0.04
O -0.22 -0.12 0.89
C -0.87 -1.60 -0.82
H 3.09 3.77 2.02
C 1.55 1.37 0.17
C 0.65 0.91 1.12
H -1.75 -3.24 0.24
O -1.55 -0.65 -3.02
SMILES: C/C(=C\Oc1ccccc1)[C@H]1CO1